Conformers, calculated (gas phase, atoms numbered as in the SMILES, hydrogens last, ±0.004 eV)

FC(F)(F)[C@H]1[C@H](Oc2ccnnc2)OS[C@H]1S

| conformer | shape | relative energy (eV) |
| --- | --- | --- |
| 1 | F1-C2-C5-C6 -72°; C5-C6-O7-C8 175°; C6-O7-C8-C9 5°; S15-C16-S17-H24 58° | 0.000 |
| 2 | F1-C2-C5-C6 167°; C5-C6-O7-C8 173°; C6-O7-C8-C9 -172°; S15-C16-S17-H24 58° | 0.032 |
| 3 | F1-C2-C5-C6 171°; C5-C6-O7-C8 173°; C6-O7-C8-C9 9°; S15-C16-S17-H24 -75° | 0.080 |
| 4 | F1-C2-C5-C6 -165°; C5-C6-O7-C8 167°; C6-O7-C8-C9 14°; S15-C16-S17-H24 -166° | 0.085 |
| 5 | F1-C2-C5-C6 -44°; C5-C6-O7-C8 167°; C6-O7-C8-C9 -166°; S15-C16-S17-H24 -166° | 0.107 |

FC(F)(F)[C@H]1[C@H](Oc2ccnnc2)OS[C@@H]1S

| conformer | shape | relative energy (eV) |
| --- | --- | --- |
| 1 | F1-C2-C5-C6 -58°; C5-C6-O7-C8 172°; C6-O7-C8-C9 8°; S15-C16-S17-H24 -54° | 0.000 |
| 2 | F1-C2-C5-C6 62°; C5-C6-O7-C8 172°; C6-O7-C8-C9 -173°; S15-C16-S17-H24 -53° | 0.030 |
| 3 | F1-C2-C5-C6 -177°; C5-C6-O7-C8 173°; C6-O7-C8-C9 7°; S15-C16-S17-H24 143° | 0.048 |
| 4 | F1-C2-C5-C6 -57°; C5-C6-O7-C8 172°; C6-O7-C8-C9 -173°; S15-C16-S17-H24 144° | 0.075 |

FC(F)(F)[C@H]1C[C@@H](Cl)CC[C@H]2CC[C@H](Br)CCC[C@H]2C1

| conformer | shape | relative energy (eV) |
| --- | --- | --- |
| 1 | F1-C2-C5-C6 60° | 0.000 |
| 2 | F1-C2-C5-C6 180° | 0.049 |
| 3 | F1-C2-C5-C6 -180° | 0.082 |
| 4 | F1-C2-C5-C6 -65° | 0.089 |
| 5 | F1-C2-C5-C6 178° | 0.101 |